## Computed conformers (isolated molecules, atoms numbered as in the SMILES, hydrogens last, from a machine-learned potential, ±0.1 kcal/mol)

### NN[C@@H]1CCCC[C@@H]2OCC[C@H](COc3nnco3)[C@@H]21

| conformer | shape | energy above the lowest (kcal/mol) |
| --- | --- | --- |
| 1 | H21-N1-N2-C3 32°; N1-N2-C3-C4 -53°; C11-C12-C13-O14 -179°; C12-C13-O14-C15 -78°; C13-O14-C15-N16 -1°; C7 on C8 equatorial; C13 on C12 equatorial; C3 on C20 axial | 0.00 |
| 2 | H21-N1-N2-C3 -84°; N1-N2-C3-C4 -53°; C11-C12-C13-O14 64°; C12-C13-O14-C15 81°; C13-O14-C15-N16 1°; C7 on C8 equatorial; C13 on C12 equatorial; C3 on C20 axial | 0.70 |
| 3 | H21-N1-N2-C3 34°; N1-N2-C3-C4 -53°; C11-C12-C13-O14 66°; C12-C13-O14-C15 -179°; C13-O14-C15-N16 -1°; C7 on C8 equatorial; C13 on C12 equatorial; C3 on C20 axial | 0.76 |
| 4 | H21-N1-N2-C3 154°; N1-N2-C3-C4 -78°; C11-C12-C13-O14 -177°; C12-C13-O14-C15 176°; C13-O14-C15-N16 1°; C7 on C8 equatorial; C13 on C12 equatorial; C3 on C20 axial; hydrogen bond N2-H···O9 2.25 Å | 1.53 |

### CN(C)[C@@H]1COCN1

| conformer | shape | energy above the lowest (kcal/mol) |
| --- | --- | --- |
| 1 | C1-N2-C4-C5 -65° | 0.00 |
| 2 | C1-N2-C4-C5 69° | 0.16 |
| 3 | C1-N2-C4-C5 -179° | 0.75 |
| 4 | C1-N2-C4-C5 45° | 2.24 |
| 5 | C1-N2-C4-C5 55° | 3.70 |

### O=C(O)C/C=C/[C@@H](O)[SiH3]

| conformer | shape | energy above the lowest (kcal/mol) |
| --- | --- | --- |
| 1 | O1-C2-O3-H10 0°; O1-C2-C4-C5 -4°; C2-C4-C5-C6 -124°; C5-C6-C7-O8 -13°; C6-C7-O8-H16 -54° | 0.00 |
| 2 | O1-C2-O3-H10 0°; O1-C2-C4-C5 9°; C2-C4-C5-C6 128°; C5-C6-C7-O8 127°; C6-C7-O8-H16 -55° | 0.49 |
| 3 | O1-C2-O3-H10 1°; O1-C2-C4-C5 16°; C2-C4-C5-C6 132°; C5-C6-C7-O8 -13°; C6-C7-O8-H16 -53° | 0.69 |
| 4 | O1-C2-O3-H10 0°; O1-C2-C4-C5 -9°; C2-C4-C5-C6 -128°; C5-C6-C7-O8 127°; C6-C7-O8-H16 -55° | 0.79 |
| 5 | O1-C2-O3-H10 0°; O1-C2-C4-C5 -121°; C2-C4-C5-C6 119°; C5-C6-C7-O8 129°; C6-C7-O8-H16 -54° | 1.06 |

### O=C(O)C/C=C\[C@@H](O)[SiH3]

| conformer | shape | energy above the lowest (kcal/mol) |
| --- | --- | --- |
| 1 | O1-C2-O3-H10 0°; O1-C2-C4-C5 -66°; C2-C4-C5-C6 87°; C5-C6-C7-O8 -16°; C6-C7-O8-H16 -50°; hydrogen bond O8-H···O1 1.91 Å | 0.00 |
| 2 | O1-C2-O3-H10 1°; O1-C2-C4-C5 26°; C2-C4-C5-C6 -71°; C5-C6-C7-O8 107°; C6-C7-O8-H16 -61°; hydrogen bond O8-H···O1 2.09 Å | 1.29 |
| 3 | O1-C2-O3-H10 0°; O1-C2-C4-C5 -4°; C2-C4-C5-C6 -151°; C5-C6-C7-O8 146°; C6-C7-O8-H16 -55° | 2.63 |
| 4 | O1-C2-O3-H10 0°; O1-C2-C4-C5 -5°; C2-C4-C5-C6 -139°; C5-C6-C7-O8 -35°; C6-C7-O8-H16 -57° | 3.17 |